Heats of reaction (computed, isolated molecules, 298.15 K, ±0.7 kcal/mol):

reaction,type,ΔH (kcal/mol),ΔG (kcal/mol)
c1nsc2c1OCCCC2 + ClCl → Clc1nsc2c1OCCCC2 + Cl,chlorination of the aromatic ring,-29.0,-28.6
c1nsc2c1OCCCC2 + O[N+](=O)[O-] → O=[N+]([O-])c1nsc2c1OCCCC2 + O,nitration of the aromatic ring with nitric acid,-23.9,-22.7
c1nsc2c1OCCCC2 + ClCl → ClC1CCCOc2cnsc21 + Cl,chlorination of a saturated carbon,-28.4,-27.8
c1nsc2c1OCCCC2 + ClCl → ClC1CCCc2sncc2O1 + Cl,chlorination of a saturated carbon,-31.8,-31.1
c1nscc1OCc1nnon1 + ClCl → Clc1nscc1OCc1nnon1 + Cl,chlorination of the aromatic ring,-28.0,-27.3
c1nscc1OCc1nnon1 + O[N+](=O)[O-] → O=[N+]([O-])c1nscc1OCc1nnon1 + O,nitration of the aromatic ring with nitric acid,-22.0,-20.5
c1nscc1OCc1nnon1 + O[N+](=O)[O-] → O=[N+]([O-])c1sncc1OCc1nnon1 + O,nitration of the aromatic ring with nitric acid,-19.1,-17.6
c1nscc1OCc1nnon1 + C → COc1cnsc1 + Cc1nnon1,exchange of groups with methane,-0.8,-3.4
c1oc(CNC2CCNC2)c2c1CC2 + C → CNC1CCNC1 + Cc1occ2c1CC2,exchange of groups with methane,3.7,0.8
c1oc(CNC2CCNC2)c2c1CC2 + ClCl → ClC(NC1CCNC1)c1occ2c1CC2 + Cl,chlorination of a saturated carbon,-33.4,-32.9
c1oc(CNC2CCNC2)c2c1CC2 + O[N+](=O)[O-] → O=[N+]([O-])c1oc(CNC2CCNC2)c2c1CC2 + O,nitration of the aromatic ring with nitric acid,-26.9,-25.5
c1oc(CNC2CCNC2)c2c1CC2 + ClCl → Clc1oc(CNC2CCNC2)c2c1CC2 + Cl,chlorination of the aromatic ring,-26.3,-25.6
c1occ2c1CCCC2 + ClCl → ClC1CCCc2cocc21 + Cl,chlorination of a saturated carbon,-30.7,-30.5
c1occ2c1CCCC2 + O[N+](=O)[O-] → O=[N+]([O-])c1occ2c1CCCC2 + O,nitration of the aromatic ring with nitric acid,-28.4,-27.5
c1occ2c1CCCC2 + ClCl → Clc1occ2c1CCCC2 + Cl,chlorination of the aromatic ring,-28.0,-28.0
c1occ2c1CCCC2 + ClCl → ClC1CCc2cocc2C1 + Cl,chlorination of a saturated carbon,-31.6,-31.5
c1occ2c1CCCN2 + O[N+](=O)[O-] → O=[N+]([O-])c1occ2c1NCCC2 + O,nitration of the aromatic ring with nitric acid,-34.0,-32.6
c1occ2c1CCCN2 + ClCl → ClC1CCNc2cocc21 + Cl,chlorination of a saturated carbon,-30.0,-29.5
c1occ2c1CCCN2 + ClCl → Clc1occ2c1NCCC2 + Cl,chlorination of the aromatic ring,-27.9,-27.5
c1occ2c1CCCN2 + ClCl → Clc1occ2c1CCCN2 + Cl,chlorination of the aromatic ring,-28.1,-27.8
c1occ2c1CCCO2 + ClCl → ClC1CCOc2cocc21 + Cl,chlorination of a saturated carbon,-30.2,-29.6
c1occ2c1CCCO2 + O[N+](=O)[O-] → O=[N+]([O-])c1occ2c1OCCC2 + O,nitration of the aromatic ring with nitric acid,-26.3,-25.1
c1occ2c1CCCO2 + ClCl → Clc1occ2c1OCCC2 + Cl,chlorination of the aromatic ring,-26.3,-25.9
c1occ2c1CCCO2 + O[N+](=O)[O-] → O=[N+]([O-])c1occ2c1CCCO2 + O,nitration of the aromatic ring with nitric acid,-28.2,-26.9